**Bond dissociation enthalpy by substituent (calculated, gas phase, 298.15 K, machine-learned potential, ±0.5 kcal/mol)**

substituent	molecule	product	bond dissociation enthalpy (kcal/mol)
dihydroxyboryl	CS(=O)CSCB(O)O	CS(=O)CS[CH]B(O)O + [H]	92.6
chloromethyl	CS(=O)CSCCCl	CS(=O)CS[CH]CCl + [H]	92.3
4-fluorophenyl	CS(=O)CSCc1ccc(F)cc1	CS(=O)CS[CH]c1ccc(F)cc1 + [H]	87.8
trifluoromethyl	CS(=O)CSCC(F)(F)F	CS(=O)CS[CH]C(F)(F)F + [H]	97.0
phenoxy	CS(=O)CSCOc1ccccc1	CS(=O)CS[CH]Oc1ccccc1 + [H]	92.3
H	CSCS(C)=O	[CH2]SCS(C)=O + [H]	95.0

substituent	molecule	product	bond dissociation enthalpy (kcal/mol)
vinyl	C=CCC(C)CN	C=C[CH]C(C)CN + [H]	85.8
methylsulfonyl	CC(CN)CS(C)(=O)=O	CC([CH]S(C)(=O)=O)CN + [H]	100.5
methoxy	COCC(C)CN	CO[CH]C(C)CN + [H]	95.2
carboxy	CC(CN)CC(=O)O	CC([CH]C(=O)O)CN + [H]	95.8
amino	CC(CN)CN	CC([CH]N)CN + [H]	91.4
fluoro	CC(CN)CF	CC([CH]F)CN + [H]	99.6
carbamoyl	CC(CN)CC(N)=O	CC([CH]C(N)=O)CN + [H]	95.9
acetyl	CC(=O)CC(C)CN	CC(=O)[CH]C(C)CN + [H]	93.3
trifluoromethyl	CC(CN)CC(F)(F)F	CC([CH]C(F)(F)F)CN + [H]	102.1
bromo	CC(CN)CBr	CC([CH]Br)CN + [H]	99.2
ethynyl	C#CCC(C)CN	C#C[CH]C(C)CN + [H]	89.3
ethyl	CCCC(C)CN	CC[CH]C(C)CN + [H]	98.4
H	CC(C)CN	[CH2]C(C)CN + [H]	101.5
aminomethyl	CC(CN)CCN	CC([CH]CN)CN + [H]	99.3
methyl	CCC(C)CN	C[CH]C(C)CN + [H]	98.5
benzyl	CC(CN)CCc1ccccc1	CC([CH]Cc1ccccc1)CN + [H]	99.0
formyl	CC(CN)CC=O	CC([CH]C=O)CN + [H]	91.7
nitro	CC(CN)C[N+](=O)[O-]	CC([CH][N+](=O)[O-])CN + [H]	97.4
hydroxymethyl	CC(CN)CCO	CC([CH]CO)CN + [H]	98.4
chloro	CC(CN)CCl	CC([CH]Cl)CN + [H]	98.0
methoxycarbonyl	COC(=O)CC(C)CN	COC(=O)[CH]C(C)CN + [H]	95.2
acetoxy	CC(=O)OCC(C)CN	CC(=O)O[CH]C(C)CN + [H]	99.6
acetamido	CC(=O)NCC(C)CN	CC(=O)N[CH]C(C)CN + [H]	91.9
dimethylamino	CC(CN)CN(C)C	CC([CH]N(C)C)CN + [H]	92.6
phenyl	CC(CN)Cc1ccccc1	CC([CH]c1ccccc1)CN + [H]	88.0
tert-butyl	CC(CN)CC(C)(C)C	CC([CH]C(C)(C)C)CN + [H]	97.1
isopropyl	CC(C)CC(C)CN	CC(C)[CH]C(C)CN + [H]	98.9
cyclopropyl	CC(CN)CC1CC1	CC([CH]C1CC1)CN + [H]	96.9
methylthio	CSCC(C)CN	CS[CH]C(C)CN + [H]	92.0
mercapto	CC(CN)CS	CC([CH]S)CN + [H]	94.5
cyano	CC(CN)CC#N	CC([CH]C#N)CN + [H]	93.5
hydroxy	CC(CN)CO	CC([CH]O)CN + [H]	92.9

substituent	molecule	product	bond dissociation enthalpy (kcal/mol)
H	COc1ccc(C2C=CCC2)cc1	COc1ccc(C2[CH]CC=C2)cc1 + [H]	97.2
ethyl	CCC1=CCCC1c1ccc(OC)cc1	CCC1=CC[CH]C1c1ccc(OC)cc1 + [H]	97.2
fluoro	COc1ccc(C2CCC=C2F)cc1	COc1ccc(C2[CH]CC=C2F)cc1 + [H]	97.3
methoxymethyl	COCC1=CCCC1c1ccc(OC)cc1	COCC1=CC[CH]C1c1ccc(OC)cc1 + [H]	97.0
dimethylamino	COc1ccc(C2CCC=C2N(C)C)cc1	COc1ccc(C2[CH]CC=C2N(C)C)cc1 + [H]	97.1
mercapto	COc1ccc(C2CCC=C2S)cc1	COc1ccc(C2[CH]CC=C2S)cc1 + [H]	97.5
fluoromethyl	COc1ccc(C2CCC=C2CF)cc1	COc1ccc(C2[CH]CC=C2CF)cc1 + [H]	96.8